**Geometry and vibrations, computed (isolated molecules, Å, at the energy minimum)**

CC(=O)N[C@H](Cc1ccc(N)cc1)C(=O)O, C11H14N2O3:

Vibrational wavenumbers, cm⁻¹: 31, 38, 48, 54, 73, 104, 122, 169, 200, 225, 283, 297, 314, 320, 361, 403, 417, 438, 483, 494, 521, 543, 612, 631, 634, 652, 665, 731, 773, 796, 833, 834, 855, 878, 892, 951, 959, 974, 988, 1023, 1033, 1063, 1068, 1103, 1145, 1148, 1199, 1200, 1236, 1259, 1304, 1308, 1326, 1344, 1357, 1372, 1393, 1413, 1469, 1471, 1479, 1485, 1494, 1556, 1561, 1632, 1659, 1676, 1704, 1829, 3031, 3062, 3067, 3115, 3149, 3152, 3160, 3164, 3180, 3183, 3372, 3568, 3617, 3670
Zero-point energy: 642.4 kJ/mol
Entropy at 298.15 K (vibrations below 60 cm^-1 counted as 60): 529.5 J/(mol K)
Rotational constants (GHz): 0.898, 0.298, 0.252

30
CC(=O)N[C@H](Cc1ccc(N)cc1)C(=O)O C11H14N2O3
H -2.4151 -3.1916 3.1917
C 2.5369 0.3940 -0.7460
C 3.0684 -0.9728 -1.0714
H -1.4468 2.4252 -0.1135
H 2.6797 2.7503 -0.8729
C -1.4785 -0.9803 2.2402
H -2.8493 -3.9057 1.7563
H 0.6726 -0.1490 -1.3245
H 2.3138 -1.6304 -1.4958
H 3.4605 -1.4135 -0.1578
C -1.9477 -2.0999 1.5462
H -1.3084 1.5056 -1.5876
C 0.8759 3.0531 -1.3916
C -2.1078 -2.0076 0.1645
O 2.1588 3.4043 -1.3918
H -2.4754 -2.8609 -0.3906
H 0.8908 2.0037 0.4657
C -1.8037 -0.8246 -0.5007
C -1.1781 0.1925 1.5656
C -0.9646 1.5539 -0.5542
H -0.8225 1.0463 2.1292
H 3.8932 -0.8655 -1.7716
N 1.2423 0.6301 -1.0401
H -1.9538 -0.7697 -1.5724
N -2.1913 -3.2993 2.2166
H -1.3497 -1.0343 3.3136
C -1.3325 0.2947 0.1815
O 3.2541 1.2625 -0.2491
C 0.5387 1.8111 -0.5526
O 0.0395 3.6776 -1.9867

CC(=O)NC[C@H](B(O)O)C(=O)O, C5H10BNO5:

Vibrational wavenumbers, cm⁻¹: 42, 58, 72, 77, 101, 128, 156, 188, 215, 308, 317, 360, 428, 430, 473, 508, 568, 582, 626, 634, 660, 671, 723, 836, 856, 878, 925, 1012, 1032, 1063, 1066, 1088, 1118, 1142, 1174, 1194, 1273, 1295, 1330, 1381, 1400, 1410, 1418, 1470, 1479, 1493, 1503, 1569, 1714, 1803, 3056, 3061, 3075, 3138, 3143, 3155, 3573, 3667, 3775, 3852
Zero-point energy: 453.0 kJ/mol
Entropy at 298.15 K (vibrations below 60 cm^-1 counted as 60): 476.3 J/(mol K)
Rotational constants (GHz): 1.345, 0.610, 0.475

22
CC(=O)NC[C@H](B(O)O)C(=O)O C5H10BNO5
O 2.2865 1.0400 -2.0982
H -3.4589 -1.6205 -0.6839
H 3.6137 0.8887 1.6386
C -0.5351 0.9373 0.2700
C 0.8525 0.5700 -0.2905
H -0.8119 1.9231 -0.0944
O 0.8922 2.6731 -1.4723
C -1.6134 -1.2416 0.3974
H 0.7913 -0.4056 -0.7794
O 3.0619 1.0991 0.8819
C -2.7225 -2.1404 -0.0758
N -1.5738 0.0005 -0.1208
H -2.2859 -2.9502 -0.6566
H 0.8148 -0.9715 1.7615
B 1.9174 0.3657 0.8853
O 1.6635 -0.5087 1.8815
C 1.3122 1.5529 -1.3228
H -2.2650 0.2741 -0.7937
H 2.5648 1.7521 -2.6873
H -3.2087 -2.5775 0.7920
H -0.5185 0.9709 1.3580
O -0.7770 -1.6316 1.2094

CC(=O)NC[C@H](Br)C(=O)O, C5H8BrNO3:

Vibrational wavenumbers, cm⁻¹: 44, 59, 63, 66, 77, 156, 192, 226, 298, 317, 453, 460, 508, 540, 610, 634, 638, 701, 812, 836, 895, 1005, 1045, 1060, 1096, 1140, 1176, 1203, 1269, 1290, 1341, 1399, 1408, 1428, 1470, 1480, 1495, 1547, 1746, 1806, 3058, 3096, 3137, 3139, 3156, 3160, 3658, 3770
Zero-point energy: 359.8 kJ/mol
Entropy at 298.15 K (vibrations below 60 cm^-1 counted as 60): 458.5 J/(mol K)
Rotational constants (GHz): 1.474, 0.525, 0.440

18
CC(=O)NC[C@H](Br)C(=O)O C5H8BrNO3
H 0.0725 -1.5678 0.1821
C 0.4172 -0.1487 1.6277
H -1.9777 0.4440 0.7587
C -0.0795 0.3690 -2.1016
C 1.5541 -0.9589 2.1952
N -0.2846 -0.7388 0.6208
C -1.3886 -0.0519 -0.0081
H 2.4108 -0.3070 2.3407
H 1.8326 -1.7992 1.5630
H -2.0056 -0.7786 -0.5295
Br -2.4016 1.8979 -1.8034
H -0.3099 1.7631 -0.4839
O -0.0692 -0.8084 -2.3542
O 0.6423 1.2766 -2.7711
H 1.1040 0.8028 -3.4745
C -0.8852 0.9923 -0.9880
H 1.2510 -1.3384 3.1694
O 0.1174 0.9520 2.0568

CC(=O)NC[C@H](C(=O)O)c1ccc(C#N)cc1, C12H12N2O3:

Vibrational wavenumbers, cm⁻¹: 26, 36, 41, 46, 53, 66, 80, 117, 133, 163, 200, 276, 280, 313, 338, 407, 426, 446, 458, 504, 522, 549, 565, 584, 622, 634, 652, 664, 710, 748, 789, 818, 857, 860, 896, 907, 979, 994, 1008, 1041, 1049, 1061, 1092, 1130, 1140, 1181, 1201, 1219, 1224, 1264, 1276, 1291, 1323, 1341, 1353, 1402, 1408, 1417, 1452, 1470, 1481, 1494, 1547, 1551, 1613, 1660, 1741, 1800, 2281, 3059, 3081, 3091, 3141, 3145, 3149, 3178, 3189, 3210, 3212, 3661, 3766
Zero-point energy: 593.1 kJ/mol
Entropy at 298.15 K (vibrations below 60 cm^-1 counted as 60): 555.2 J/(mol K)
Rotational constants (GHz): 1.008, 0.222, 0.201

29
CC(=O)NC[C@H](C(=O)O)c1ccc(C#N)cc1 C12H12N2O3
C -1.5331 1.2467 -1.0060
H -1.2932 -2.0980 -0.5321
H 3.8546 -1.2589 3.6336
O 1.5890 0.1167 -2.2919
H 4.3455 -0.0024 2.4834
C -4.9922 0.2384 -1.9186
H 2.1411 0.7049 -2.8230
C 1.3731 0.7379 -1.1219
N 1.9357 0.2986 1.7406
H 4.3651 -1.7166 2.0156
C -0.9587 0.0136 -0.6935
C 0.5940 0.4350 1.2257
C -2.8579 1.3263 -1.4077
N -6.0961 0.3010 -2.2634
H -3.3019 2.2791 -1.6560
C -3.6237 0.1625 -1.4952
C -3.0604 -1.0739 -1.1780
H -0.9395 2.1498 -0.9422
C 0.4718 -0.0665 -0.2148
C 3.8374 -0.9582 2.5885
H -0.0762 -0.1512 1.8508
H 0.7988 -1.1058 -0.2494
O 1.6927 -1.9102 2.1179
O 1.8417 1.8171 -0.8572
C -1.7332 -1.1415 -0.7793
H -3.6601 -1.9694 -1.2482
C 2.4028 -0.9180 2.1286
H 2.5767 1.0603 1.6149
H 0.3062 1.4825 1.2788

CC(=O)NC[C@H](C(=O)O)c1ccc(F)cc1, C11H12FNO3:

Vibrational wavenumbers, cm⁻¹: 27, 34, 43, 49, 56, 67, 84, 138, 180, 194, 280, 308, 326, 371, 421, 423, 440, 466, 498, 525, 548, 594, 618, 629, 650, 670, 718, 743, 818, 829, 833, 854, 897, 907, 960, 981, 1006, 1035, 1049, 1061, 1093, 1115, 1139, 1178, 1184, 1218, 1264, 1268, 1274, 1292, 1323, 1340, 1345, 1400, 1407, 1416, 1457, 1470, 1480, 1494, 1549, 1554, 1644, 1659, 1740, 1797, 3058, 3081, 3090, 3140, 3142, 3154, 3176, 3188, 3216, 3218, 3656, 3767
Zero-point energy: 576.1 kJ/mol
Entropy at 298.15 K (vibrations below 60 cm^-1 counted as 60): 534.9 J/(mol K)
Rotational constants (GHz): 1.031, 0.265, 0.236

28
CC(=O)NC[C@H](C(=O)O)c1ccc(F)cc1 C11H12FNO3
N -0.3920 2.0823 1.1518
H -0.1003 -0.6644 -2.5769
F 3.0902 -3.8115 -2.4413
H -1.9036 3.8550 2.1712
C 1.4218 -2.1712 -2.6184
H -1.9294 4.8426 0.6950
C -0.3408 -0.1419 0.0730
C 1.4343 -1.9379 0.1561
C -1.0684 -0.7831 1.2302
H 2.9695 -3.4599 0.1099
H -3.0945 3.5423 0.8947
C 0.5682 -1.2750 -1.9851
C -1.1419 2.9014 0.3682
H -1.0868 0.1960 -0.6465
H 0.9674 1.5079 -0.2931
H 1.4409 -1.8526 1.2355
H 1.4351 -2.2797 -3.6923
O -0.7980 -0.6266 2.3959
H 1.1886 0.7597 1.2977
C 2.2925 -2.8409 -0.4595
C 0.4527 1.0708 0.5596
C 0.5627 -1.1515 -0.5979
H -2.4471 -1.9802 1.6115
O -2.0650 -1.5834 0.8182
O -1.0678 2.8731 -0.8495
C 2.2664 -2.9390 -1.8389
H -0.5867 2.0250 2.1347
C -2.0680 3.8425 1.0962

CC(=O)NC[C@H](CN)C(=O)O, C6H12N2O3:

Vibrational wavenumbers, cm⁻¹: 42, 57, 72, 91, 110, 152, 191, 214, 264, 327, 352, 374, 416, 457, 532, 594, 604, 616, 654, 700, 736, 813, 842, 876, 914, 970, 1008, 1062, 1069, 1083, 1136, 1145, 1178, 1185, 1269, 1290, 1318, 1339, 1376, 1404, 1409, 1414, 1426, 1480, 1486, 1495, 1502, 1562, 1672, 1732, 1793, 3046, 3055, 3058, 3074, 3104, 3138, 3140, 3153, 3486, 3586, 3648, 3765
Zero-point energy: 508.7 kJ/mol
Entropy at 298.15 K (vibrations below 60 cm^-1 counted as 60): 458.5 J/(mol K)
Rotational constants (GHz): 1.622, 0.758, 0.595

23
CC(=O)NC[C@H](CN)C(=O)O C6H12N2O3
H -0.2172 0.6796 -2.5798
O 2.2097 -0.4355 1.0310
C 1.2505 0.0944 1.5757
N -0.0294 -0.2567 1.3073
H -1.1413 -1.9012 0.7155
C -2.1267 0.0937 -0.8167
H 1.9795 -0.5735 -1.1033
H 1.3928 -1.1442 -2.5328
H -1.0312 -1.4663 -1.7100
C -0.8330 -0.6520 -1.0079
H 0.5292 -1.8478 0.1458
H -0.7864 0.2737 1.7005
H 2.1570 0.8692 3.3271
H -3.5236 0.8799 -1.7708
H 0.5004 1.4681 3.0885
C 1.4275 1.1945 2.5903
O -2.7229 0.3850 -1.9872
O -2.5975 0.4299 0.2438
H 1.8341 2.0674 2.0830
N 1.4938 -0.3203 -1.9560
C 0.2128 0.2827 -1.6611
H 0.3859 1.1313 -0.9972
C -0.3641 -1.2520 0.3143